Computed deprotonation enthalpies (isolated molecules, 298.15 K, ±0.6 kcal/mol):

O=NC(Cc1ccc(C(F)(F)F)cc1)C(=O)O

ion formed: atom | deprotonation enthalpy (kcal/mol)
- O=NC(Cc1ccc(C(F)(F)F)cc1)C(=O)[O-]: O | 324.6

CCc1cc2ccc(OC(C)=O)cc2o1

- [CH2-]C(=O)Oc1ccc2cc(CC)oc2c1: C | 362.2